Calculated electron affinities of radicals (isolated molecules, 298.15 K, ±0.6 kcal/mol):

| radical | anion | electron affinity (kcal/mol) |
| --- | --- | --- |
| O=C[C](CCF)C1CCC1 | O=C[C-](CCF)C1CCC1 | 44.9 |
| O=C[C](CCC(=O)O)c1cccs1 | O=C[C-](CCC(=O)O)c1cccs1 | 49.4 |
| O=CC(C[CH]C(=O)O)c1cccs1 | O=CC(C[CH-]C(=O)O)c1cccs1 | 49.8 |
| O=C[C](CCc1ccccc1)c1ccc(Cl)cc1 | O=C[C-](CCc1ccccc1)c1ccc(Cl)cc1 | 53.2 |
| O=C[C](CCO)Cc1ccc(F)cc1 | O=C[C-](CCO)Cc1ccc(F)cc1 | 56.6 |
| O=C[C](CCO)COC(F)(F)F | O=C[C-](CCO)COC(F)(F)F | 66.7 |
| O=C[C](CCCl)C(=O)O | O=C[C-](CCCl)C(=O)O | 77.2 |
| [O]C(=O)CCC(C=O)c1cccs1 | O=CC(CCC(=O)[O-])c1cccs1 | 86.5 |
| [O]C(=O)C(C=O)CCCl | O=CC(CCCl)C(=O)[O-] | 95.2 |